**Bond strengths of CC=CCP(C)(C)=O (calculated, isolated molecules, 298.15 K, ±1.9 kJ/mol)**

| bond | radicals formed | bond dissociation enthalpy (kJ/mol) |
| --- | --- | --- |
| C-C | [CH3] + [CH]=CCP(C)(C)=O | 426 |
| C-C | [CH]=CC + [CH2]P(C)(C)=O | 426 |
| C-P | [CH2]C=CC + C[P](C)=O | 298 |
| C-P | CC=CC[P](C)=O + [CH3] | 360 |
| C-H | [CH2]C=CCP(C)(C)=O + [H] | 364 |
| C-H | C[C]=CCP(C)(C)=O + [H] | 453 |
| C-H | CC=[C]CP(C)(C)=O + [H] | 454 |
| C-H | CC=C[CH]P(C)(C)=O + [H] | 360 |
| C-H | [CH2]P(C)(=O)CC=CC + [H] | 431 |